# Conformers of C[S@@](=O)COCOCC=O (computed, isolated molecules, atoms numbered as in the SMILES, hydrogens last, ±0.4 kJ/mol)

conformer  shape                                                                                     ΔE (kJ/mol)
1          C1-S2-C4-O5 -58°; S2-C4-O5-C6 -81°; C4-O5-C6-O7 -126°; O5-C6-O7-C8 64°; C6-O7-C8-C9 -76°  0.0
2          C1-S2-C4-O5 179°; S2-C4-O5-C6 123°; C4-O5-C6-O7 -62°; O5-C6-O7-C8 -71°; C6-O7-C8-C9 163°  1.6
3          C1-S2-C4-O5 -179°; S2-C4-O5-C6 89°; C4-O5-C6-O7 72°; O5-C6-O7-C8 66°; C6-O7-C8-C9 174°    3.0
4          C1-S2-C4-O5 -60°; S2-C4-O5-C6 -96°; C4-O5-C6-O7 150°; O5-C6-O7-C8 -75°; C6-O7-C8-C9 -69°  3.2
5          C1-S2-C4-O5 -45°; S2-C4-O5-C6 -147°; C4-O5-C6-O7 75°; O5-C6-O7-C8 78°; C6-O7-C8-C9 -70°   5.3